**Enthalpies of homolysis of COC(=N)CC(C)(C)C (calculated, isolated molecules, 298.15 K, machine-learned potential, ±0.02 eV)**

bond: radicals formed; enthalpy of homolysis (eV)
C-O: [CH3] + CC(C)(C)CC(=N)[O]; 3.395
C-O: C[O] + CC(C)(C)C[C]=N; 4.235
C-C: CO[C]=N + [CH2]C(C)(C)C; 4.102
C-C: [CH2]C(=N)OC + C[C](C)C; 3.494
C-C: COC(=N)C[C](C)C + [CH3]; 3.772
C-H: [CH2]OC(=N)CC(C)(C)C + [H]; 4.290
N-H: COC(=[N])CC(C)(C)C + [H]; 4.256
C-H: COC(=N)[CH]C(C)(C)C + [H]; 4.087
C-H: [CH2]C(C)(C)CC(=N)OC + [H]; 4.453